Reaction thermochemistry (calculated, gas phase, 298.15 K, from a machine-learned potential, ±3 kJ/mol)

reaction                                                                                                             reaction enthalpy (kJ/mol)  ΔG (kJ/mol)  log10 K
CCCC(CCCO)c1ccccc1 + chlorine, ClCl -> CCC(Cl)C(CCCO)c1ccccc1 + hydrogen chloride, Cl                                -128                        -124         21.6
CCCC(CCCO)c1ccccc1 + methane, C -> butane, CCCC + OCCCCc1ccccc1                                                      19                          10           -1.8
CC(C)(C)CC#CCCc1ccccc1 + hydrogen, [H][H] -> CC(C)(C)CC=CCCc1ccccc1                                                  -159                        -120         21.0
CC(C)(C)CC#CCCc1ccccc1 + chlorine, ClCl -> CC(C)(C)CC#CCCc1ccccc1Cl + hydrogen chloride, Cl                          -127                        -123         21.5
COC(=O)CC(=O)NCOC(C)=O + chlorine, ClCl -> CC(=O)OCNC(=O)CC(=O)OCCl + hydrogen chloride, Cl                          -109                        -106         18.5
COC(=O)CC(=O)NCOC(C)=O + chlorine, ClCl -> COC(=O)CC(=O)NC(Cl)OC(C)=O + hydrogen chloride, Cl                        -114                        -111         19.5
CC(=O)Nc1occc1NC(=O)NC(N)c1ccncc1 + chlorine, ClCl -> CC(=O)Nc1occc1NC(=O)NC(N)(Cl)c1ccncc1 + hydrogen chloride, Cl  -123                        -114         20.0
CC(=O)Nc1occc1NC(=O)NC(N)c1ccncc1 + chlorine, ClCl -> CC(=O)Nc1occ(Cl)c1NC(=O)NC(N)c1ccncc1 + hydrogen chloride, Cl  -104                        -101         17.7